# Computed conformers (gas phase, atoms numbered as in the SMILES, hydrogens last, from a machine-learned potential, ±0.4 kJ/mol)

## O=C(O)C/C(O)=C/C(=O)CBr

conformer	shape	relative energy (kJ/mol)
1	O1-C2-O3-H12 -1°; O1-C2-C4-C5 -19°; C2-C4-C5-O6 -75°; C4-C5-O6-H15 179°; C5-C7-C8-O9 -1°; hydrogen bond O6-H···O9 1.68 Å	0.00
2	O1-C2-O3-H12 -2°; O1-C2-C4-C5 132°; C2-C4-C5-O6 -59°; C4-C5-O6-H15 -180°; C5-C7-C8-O9 -1°; hydrogen bond O6-H···O9 1.67 Å	0.99
3	O1-C2-O3-H12 -2°; O1-C2-C4-C5 132°; C2-C4-C5-O6 -58°; C4-C5-O6-H15 -180°; C5-C7-C8-O9 1°; hydrogen bond O6-H···O9 1.68 Å	1.40
4	O1-C2-O3-H12 -1°; O1-C2-C4-C5 -21°; C2-C4-C5-O6 -180°; C4-C5-O6-H15 180°; C5-C7-C8-O9 0°; hydrogen bond O6-H···O9 1.66 Å	1.96
5	O1-C2-O3-H12 177°; O1-C2-C4-C5 -140°; C2-C4-C5-O6 -62°; C4-C5-O6-H15 179°; C5-C7-C8-O9 1°; hydrogen bond O6-H···O9 1.63 Å	5.87

## O=C(O)C/C(O)=C/C(=O)CC1CC1

conformer	shape	relative energy (kJ/mol)
1	O1-C2-O3-H14 0°; O1-C2-C4-C5 18°; C2-C4-C5-O6 74°; C4-C5-O6-H17 -179°; C5-C7-C8-O9 1°; hydrogen bond O6-H···O9 1.66 Å	0.00
2	O1-C2-O3-H14 0°; O1-C2-C4-C5 -18°; C2-C4-C5-O6 -74°; C4-C5-O6-H17 179°; C5-C7-C8-O9 -1°; hydrogen bond O6-H···O9 1.66 Å	0.04
3	O1-C2-O3-H14 0°; O1-C2-C4-C5 2°; C2-C4-C5-O6 -176°; C4-C5-O6-H17 -179°; C5-C7-C8-O9 -1°; hydrogen bond O6-H···O9 1.63 Å	1.22
4	O1-C2-O3-H14 177°; O1-C2-C4-C5 -141°; C2-C4-C5-O6 -63°; C4-C5-O6-H17 179°; C5-C7-C8-O9 0°; hydrogen bond O6-H···O9 1.61 Å	2.57
5	O1-C2-O3-H14 177°; O1-C2-C4-C5 -140°; C2-C4-C5-O6 -63°; C4-C5-O6-H17 179°; C5-C7-C8-O9 -1°; hydrogen bond O6-H···O9 1.60 Å	3.07

## O=C(O)C/C(O)=C\C(=O)CC1CC1

conformer	shape	relative energy (kJ/mol)
1	O1-C2-O3-H14 0°; O1-C2-C4-C5 -3°; C2-C4-C5-O6 5°; C4-C5-O6-H17 -4°; C5-C7-C8-O9 -2°; hydrogen bond O6-H···O1 1.73 Å	0.00
2	O1-C2-O3-H14 -1°; O1-C2-C4-C5 -12°; C2-C4-C5-O6 15°; C4-C5-O6-H17 -8°; C5-C7-C8-O9 -5°; hydrogen bond O6-H···O1 1.74 Å	0.29
3	O1-C2-O3-H14 -175°; O1-C2-C4-C5 94°; C2-C4-C5-O6 -85°; C4-C5-O6-H17 8°; C5-C7-C8-O9 -18°; hydrogen bond O3-H···O9 1.75 Å	0.61
4	O1-C2-O3-H14 175°; O1-C2-C4-C5 -95°; C2-C4-C5-O6 85°; C4-C5-O6-H17 -7°; C5-C7-C8-O9 19°; hydrogen bond O3-H···O9 1.74 Å	5.31
5	O1-C2-O3-H14 -179°; O1-C2-C4-C5 -103°; C2-C4-C5-O6 90°; C4-C5-O6-H17 -176°; C5-C7-C8-O9 18°; hydrogen bond O3-H···O9 1.71 Å	6.55

## O=C(O)C/C(O)=C/C(=O)CCCl

conformer	shape	relative energy (kJ/mol)
1	O1-C2-O3-H13 0°; O1-C2-C4-C5 -17°; C2-C4-C5-O6 -75°; C4-C5-O6-H16 179°; C5-C7-C8-O9 -1°; hydrogen bond O6-H···O9 1.67 Å	0.00
2	O1-C2-O3-H13 1°; O1-C2-C4-C5 -135°; C2-C4-C5-O6 60°; C4-C5-O6-H16 -180°; C5-C7-C8-O9 0°; hydrogen bond O6-H···O9 1.67 Å	0.74
3	O1-C2-O3-H13 1°; O1-C2-C4-C5 -78°; C2-C4-C5-O6 -164°; C4-C5-O6-H16 -179°; C5-C7-C8-O9 0°; hydrogen bond O6-H···O9 1.65 Å	0.85
4	O1-C2-O3-H13 -1°; O1-C2-C4-C5 -24°; C2-C4-C5-O6 -179°; C4-C5-O6-H16 180°; C5-C7-C8-O9 0°; hydrogen bond O6-H···O9 1.65 Å	1.11
5	O1-C2-O3-H13 0°; O1-C2-C4-C5 4°; C2-C4-C5-O6 173°; C4-C5-O6-H16 179°; C5-C7-C8-O9 0°; hydrogen bond O6-H···O9 1.63 Å	2.28

## O=C(O)C/C(O)=C\C(=O)COC(F)(F)F

conformer	shape	relative energy (kJ/mol)
1	O1-C2-O3-H16 0°; O1-C2-C4-C5 1°; C2-C4-C5-O6 -1°; C4-C5-O6-H19 0°; C5-C7-C8-O9 0°; hydrogen bond O6-H···O1 1.72 Å	0.00
2	O1-C2-O3-H16 -1°; O1-C2-C4-C5 -7°; C2-C4-C5-O6 7°; C4-C5-O6-H19 -2°; C5-C7-C8-O9 -4°; hydrogen bond O6-H···O1 1.72 Å	0.83
3	O1-C2-O3-H16 -175°; O1-C2-C4-C5 93°; C2-C4-C5-O6 -84°; C4-C5-O6-H19 7°; C5-C7-C8-O9 -17°; hydrogen bond O3-H···O9 1.77 Å	7.27
4	O1-C2-O3-H16 -1°; O1-C2-C4-C5 14°; C2-C4-C5-O6 -107°; C4-C5-O6-H19 178°; C5-C7-C8-O9 -3°	10.91
5	O1-C2-O3-H16 174°; O1-C2-C4-C5 -92°; C2-C4-C5-O6 84°; C4-C5-O6-H19 -8°; C5-C7-C8-O9 17°; hydrogen bond O3-H···O9 1.79 Å	13.14

## O=C(O)C/C(O)=C\C(=O)COc1ccccc1

conformer	shape	relative energy (kJ/mol)
1	O1-C2-O3-H18 -1°; O1-C2-C4-C5 -12°; C2-C4-C5-O6 13°; C4-C5-O6-H21 -6°; C5-C7-C8-O9 -7°; hydrogen bond O6-H···O1 1.73 Å	0.00
2	O1-C2-O3-H18 -1°; O1-C2-C4-C5 -12°; C2-C4-C5-O6 13°; C4-C5-O6-H21 -6°; C5-C7-C8-O9 -5°; hydrogen bond O6-H···O1 1.73 Å	3.35
3	O1-C2-O3-H18 0°; O1-C2-C4-C5 1°; C2-C4-C5-O6 0°; C4-C5-O6-H21 -1°; C5-C7-C8-O9 -1°; hydrogen bond O6-H···O1 1.72 Å	7.16
4	O1-C2-O3-H18 0°; O1-C2-C4-C5 -4°; C2-C4-C5-O6 6°; C4-C5-O6-H21 -4°; C5-C7-C8-O9 -2°; hydrogen bond O6-H···O1 1.72 Å	11.25
5	O1-C2-O3-H18 1°; O1-C2-C4-C5 -14°; C2-C4-C5-O6 108°; C4-C5-O6-H21 -178°; C5-C7-C8-O9 1°	12.79